**Calculated conformers (gas phase, atoms numbered as in the SMILES, hydrogens last, machine-learned potential, ±0.4 kJ/mol)**

**OCCCOC(=S)COc1ccccc1**

conformer	shape	ΔE (kJ/mol)
1	H16-O1-C2-C3 -168°; O1-C2-C3-C4 63°; C2-C3-C4-O5 63°; C3-C4-O5-C6 86°; C4-O5-C6-S7 5°	0.00
2	H16-O1-C2-C3 -62°; O1-C2-C3-C4 82°; C2-C3-C4-O5 -50°; C3-C4-O5-C6 179°; C4-O5-C6-S7 8°	0.03
3	H16-O1-C2-C3 -170°; O1-C2-C3-C4 -175°; C2-C3-C4-O5 -63°; C3-C4-O5-C6 167°; C4-O5-C6-S7 5°	3.07
4	H16-O1-C2-C3 89°; O1-C2-C3-C4 -46°; C2-C3-C4-O5 -42°; C3-C4-O5-C6 162°; C4-O5-C6-S7 16°	12.41
5	H16-O1-C2-C3 173°; O1-C2-C3-C4 -62°; C2-C3-C4-O5 -64°; C3-C4-O5-C6 -177°; C4-O5-C6-S7 -2°	13.82

**OCCCOC(=S)Cc1ccc(Cl)cc1**

conformer	shape	ΔE (kJ/mol)
1	H16-O1-C2-C3 -174°; O1-C2-C3-C4 58°; C2-C3-C4-O5 54°; C3-C4-O5-C6 81°; C4-O5-C6-S7 6°	0.00
2	H16-O1-C2-C3 48°; O1-C2-C3-C4 -74°; C2-C3-C4-O5 61°; C3-C4-O5-C6 174°; C4-O5-C6-S7 2°	4.08
3	H16-O1-C2-C3 50°; O1-C2-C3-C4 -75°; C2-C3-C4-O5 60°; C3-C4-O5-C6 178°; C4-O5-C6-S7 1°	4.39
4	H16-O1-C2-C3 -178°; O1-C2-C3-C4 -178°; C2-C3-C4-O5 -66°; C3-C4-O5-C6 175°; C4-O5-C6-S7 2°	5.36
5	H16-O1-C2-C3 180°; O1-C2-C3-C4 -61°; C2-C3-C4-O5 -178°; C3-C4-O5-C6 85°; C4-O5-C6-S7 4°	5.36

**OCCCOC(=S)Cc1ccco1**

conformer	shape	ΔE (kJ/mol)
1	H14-O1-C2-C3 -62°; O1-C2-C3-C4 81°; C2-C3-C4-O5 -60°; C3-C4-O5-C6 179°; C4-O5-C6-S7 3°	0.00
2	H14-O1-C2-C3 -175°; O1-C2-C3-C4 -177°; C2-C3-C4-O5 -61°; C3-C4-O5-C6 178°; C4-O5-C6-S7 3°	11.17
3	H14-O1-C2-C3 73°; O1-C2-C3-C4 -177°; C2-C3-C4-O5 62°; C3-C4-O5-C6 84°; C4-O5-C6-S7 9°	11.77
4	H14-O1-C2-C3 179°; O1-C2-C3-C4 -63°; C2-C3-C4-O5 -177°; C3-C4-O5-C6 178°; C4-O5-C6-S7 1°	12.71
5	H14-O1-C2-C3 176°; O1-C2-C3-C4 177°; C2-C3-C4-O5 64°; C3-C4-O5-C6 178°; C4-O5-C6-S7 2°	13.15

**OCCOC(=S)CBr**

conformer	shape	ΔE (kJ/mol)
1	H9-O1-C2-C3 57°; O1-C2-C3-O4 -63°; C2-C3-O4-C5 173°; C3-O4-C5-S6 5°; O4-C5-C7-Br8 62°	0.00
2	H9-O1-C2-C3 -65°; O1-C2-C3-O4 60°; C2-C3-O4-C5 83°; C3-O4-C5-S6 10°; O4-C5-C7-Br8 72°	0.65
3	H9-O1-C2-C3 -62°; O1-C2-C3-O4 64°; C2-C3-O4-C5 90°; C3-O4-C5-S6 -3°; O4-C5-C7-Br8 -72°	6.81
4	H9-O1-C2-C3 -172°; O1-C2-C3-O4 71°; C2-C3-O4-C5 -178°; C3-O4-C5-S6 2°; O4-C5-C7-Br8 74°	7.30
5	H9-O1-C2-C3 78°; O1-C2-C3-O4 -179°; C2-C3-O4-C5 84°; C3-O4-C5-S6 5°; O4-C5-C7-Br8 76°	9.18

**OCCOC(=S)CCc1ccccc1**

conformer	shape	ΔE (kJ/mol)
1	H15-O1-C2-C3 -82°; O1-C2-C3-O4 65°; C2-C3-O4-C5 87°; C3-O4-C5-S6 1°; O4-C5-C7-C8 108°	0.00
2	H15-O1-C2-C3 -79°; O1-C2-C3-O4 66°; C2-C3-O4-C5 85°; C3-O4-C5-S6 4°; O4-C5-C7-C8 40°	5.10
3	H15-O1-C2-C3 58°; O1-C2-C3-O4 -69°; C2-C3-O4-C5 165°; C3-O4-C5-S6 3°; O4-C5-C7-C8 29°	7.54
4	H15-O1-C2-C3 62°; O1-C2-C3-O4 -64°; C2-C3-O4-C5 -88°; C3-O4-C5-S6 0°; O4-C5-C7-C8 81°	15.02
5	H15-O1-C2-C3 -62°; O1-C2-C3-O4 63°; C2-C3-O4-C5 89°; C3-O4-C5-S6 1°; O4-C5-C7-C8 83°	15.06

**OCCOC(=S)Cc1ccccc1**

conformer	shape	ΔE (kJ/mol)
1	H14-O1-C2-C3 -69°; O1-C2-C3-O4 60°; C2-C3-O4-C5 83°; C3-O4-C5-S6 11°; O4-C5-C7-C8 72°	0.00
2	H14-O1-C2-C3 -69°; O1-C2-C3-O4 60°; C2-C3-O4-C5 83°; C3-O4-C5-S6 10°; O4-C5-C7-C8 72°	0.02
3	H14-O1-C2-C3 55°; O1-C2-C3-O4 -63°; C2-C3-O4-C5 168°; C3-O4-C5-S6 6°; O4-C5-C7-C8 64°	0.85
4	H14-O1-C2-C3 -56°; O1-C2-C3-O4 63°; C2-C3-O4-C5 -167°; C3-O4-C5-S6 -6°; O4-C5-C7-C8 -61°	0.87
5	H14-O1-C2-C3 -58°; O1-C2-C3-O4 63°; C2-C3-O4-C5 177°; C3-O4-C5-S6 1°; O4-C5-C7-C8 75°	4.04